**Dissociation curves, calculated (isolated molecules, molecules kept rigid in the shapes that they have in contact, zero with the same shapes far apart, ±0.1 kcal/mol)**

FC1=CCCC1 and CO, C···O:

distance (Å): interaction energy (kcal/mol)
2.91: -1.5
3.11: -3.5
3.31: -4.0
3.51: -3.7
3.71: -3.3
4.01: -2.5
4.31: -1.9
4.81: -1.1
5.31: -0.7
6.31: -0.3
7.31: -0.2
9.31: -0.1

CSSC and CSSC, S···C:

3.19: -2.2
3.39: -3.9
3.59: -4.3
3.79: -4.1
3.99: -3.6
4.29: -2.8
4.59: -2.1
5.09: -1.3
5.59: -0.8
6.59: -0.4
7.59: -0.2
9.59: -0.1

CC(C)=S and NC=O, S···H:

2.18: -4.0
2.38: -6.4
2.58: -7.0
2.78: -6.7
2.98: -6.0
3.28: -4.8
3.58: -3.8
4.08: -2.5
4.58: -1.7
5.58: -0.8
6.58: -0.5
8.58: -0.2

SC1=C[C@@H](Br)C1 and Clc1ccccc1, C···Cl:

3.27: -2.9
3.47: -5.0
3.67: -5.6
3.87: -5.3
4.07: -4.7
4.37: -3.7
4.67: -2.8
5.17: -1.7
5.67: -1.1
6.67: -0.5
7.67: -0.2
9.67: -0.1

C#CC[C@@H](N)[SiH3] and Fc1ccccc1, Si···C:

3.92: -2.6
4.12: -3.8
4.32: -4.1
4.52: -3.9
4.72: -3.5
5.02: -2.8
5.32: -2.1
5.82: -1.3
6.32: -0.8
7.32: -0.3
8.32: -0.1
10.32: 0.0

C[C@@H]1COC1=O and S, C···S:

3.17: -2.0
3.37: -3.7
3.57: -4.1
3.77: -3.9
3.97: -3.4
4.27: -2.7
4.57: -2.1
5.07: -1.3
5.57: -0.9
6.57: -0.4
7.57: -0.2
9.57: -0.1